Calculated positions (Å) and forces (eV/Å, ±0.009), distorted molecules. Atoms in the order of the SMILES, hydrogens last

C[S@@](=O)[C@@H](O)/C=C/[N+](=O)[O-]

Energy above the relaxed shape: 0.22 eV

C1: at (-0.74, 0.16, -2.01); force (1.62, 0.65, 5.31)
S2: at (-0.51, -1.54, -1.43); force (-0.20, 0.10, -0.44)
O3: at (0.58, -2.10, -2.28); force (0.08, -0.11, 0.02)
C4: at (0.44, -1.23, 0.15); force (0.03, 0.23, -0.08)
O5: at (1.70, -0.81, -0.22); force (0.00, -0.01, 0.02)
C6: at (-0.24, -0.26, 1.03); force (0.03, 0.03, -0.02)
C7: at (0.32, 0.89, 1.38); force (-0.01, -0.01, -0.02)
N8: at (-0.40, 1.83, 2.23); force (-0.01, -0.01, 0.01)
O9: at (0.20, 2.85, 2.53); force (0.00, 0.01, 0.00)
O10: at (-1.55, 1.56, 2.57); force (0.02, 0.00, 0.00)
H11: at (-1.04, 0.13, -2.97); force (-1.08, -0.11, -3.42)
H12: at (0.25, 0.68, -1.85); force (-0.82, -0.41, -0.49)
H13: at (-1.47, 0.64, -1.31); force (0.40, -0.35, -0.86)
H14: at (0.45, -2.22, 0.61); force (-0.04, -0.02, -0.06)
H15: at (1.92, -1.32, -1.03); force (-0.01, 0.00, 0.00)
H16: at (-1.23, -0.50, 1.40); force (-0.02, 0.00, 0.01)
H17: at (1.30, 1.23, 1.10); force (-0.01, 0.00, 0.00)

CC(C)(C)[C@@H]1CCC=C[C@H]1Br

Energy above the relaxed shape: 1.72 eV

C1: at (-2.18, -0.49, 0.48); force (2.57, 0.56, 2.64)
C2: at (-0.68, 0.05, 0.91); force (-4.45, 0.85, -1.03)
C3: at (-0.97, 1.01, 2.12); force (4.42, 1.48, -3.05)
C4: at (0.07, -1.11, 1.34); force (0.47, -2.88, 2.30)
C5: at (-0.12, 0.83, -0.32); force (-0.85, 1.48, 1.95)
C6: at (-0.35, 0.30, -1.66); force (0.55, -2.62, -0.91)
C7: at (0.41, -1.04, -2.01); force (1.45, 2.27, 3.08)
C8: at (1.89, -0.93, -1.58); force (-2.91, 5.01, 3.57)
C9: at (2.27, 0.10, -0.67); force (1.22, -3.44, -2.56)
C10: at (1.34, 1.08, -0.10); force (2.07, 0.80, 1.02)
Br11: at (1.92, 2.86, -0.91); force (-0.26, -0.21, 0.12)
H12: at (-2.61, -0.87, 1.44); force (0.06, 0.14, -1.04)
H13: at (-2.68, 0.38, 0.15); force (-1.05, 0.79, -0.54)
H14: at (-2.09, -1.24, -0.27); force (-0.19, -0.76, -0.65)
H15: at (-1.55, 1.88, 1.79); force (-0.12, -0.25, 0.19)
H16: at (0.13, 1.42, 2.36); force (-2.34, -0.56, 0.23)
H17: at (-1.37, 0.49, 2.91); force (-0.90, -1.02, 1.94)
H18: at (0.23, -1.92, 0.63); force (-0.28, 0.17, -0.32)
H19: at (-0.42, -1.62, 2.25); force (0.39, 0.77, -1.29)
H20: at (1.04, -0.88, 1.70); force (1.03, 0.41, 0.32)
H21: at (-0.62, 1.84, -0.24); force (0.31, -0.88, -0.21)
H22: at (-0.08, 1.01, -2.36); force (1.24, 1.64, -1.36)
H23: at (-1.35, 0.16, -1.97); force (-1.45, -0.34, 0.48)
H24: at (-0.06, -1.83, -1.46); force (-0.25, -0.81, -0.08)
H25: at (0.41, -1.18, -3.03); force (-0.44, -0.66, -2.55)
H26: at (2.59, -1.58, -1.90); force (2.26, -2.20, -1.13)
H27: at (3.39, 0.12, -0.41); force (-1.86, 0.32, -0.17)
H28: at (1.65, 1.26, 0.96); force (-0.71, -0.06, -0.94)